Proton affinities of C=CN(C)Cc1ccc(C)cc1 (calculated, isolated molecules, 298.15 K, from a machine-learned potential, ±0.5 kcal/mol)

ion formed               atom  proton affinity (kcal/mol)
C=C[NH+](C)Cc1ccc(C)cc1  N     225.0